Deprotonation enthalpies, computed (isolated molecules, 298.15 K, ±2 kJ/mol):

CC(C)(C)c1cccc2c1ccc1cc(S(N)(=O)=O)ccc12:

ion formed	atom	deprotonation enthalpy (kJ/mol)
CC(C)(C)c1cccc2c1ccc1cc(S([NH-])(=O)=O)ccc12	N	1419

CC(=O)N[SiH2]OCOC(F)(F)F:

ion formed	atom	deprotonation enthalpy (kJ/mol)
CC(=O)[N-][SiH2]OCOC(F)(F)F	N	1439

CC(=O)c1cnccc1C:

ion formed	atom	deprotonation enthalpy (kJ/mol)
[CH2-]C(=O)c1cnccc1C	C	1496

O=CCNC(=O)CF:

ion formed	atom	deprotonation enthalpy (kJ/mol)
O=C[CH-]NC(=O)CF	C	1456
O=CC[N-]C(=O)CF	N	1458
O=CCNC(=O)[CH-]F	C	1542

NCc1ccc2nc[nH]c2c1:

ion formed	atom	deprotonation enthalpy (kJ/mol)
NCc1ccc2nc[n-]c2c1	N	1417
[NH-]Cc1ccc2nc[nH]c2c1	N	1621

COC(=O)c1n[nH]c(NC(=O)c2cc(CCO)cnc2Cl)c1OC:

ion formed	atom	deprotonation enthalpy (kJ/mol)
COC(=O)c1n[nH]c([N-]C(=O)c2cc(CCO)cnc2Cl)c1OC	N	1363
COC(=O)c1n[n-]c(NC(=O)c2cc(CCO)cnc2Cl)c1OC	N	1422
COC(=O)c1n[nH]c(NC(=O)c2cc(CC[O-])cnc2Cl)c1OC	O	1491

CCC1CCCC(C#N)C(NO)SC1:

ion formed	atom	deprotonation enthalpy (kJ/mol)
CCC1CCC[C-](C#N)C(NO)SC1	C	1488
CCC1CCCC(C#N)C(N[O-])SC1	O	1507

CS(=O)(=O)CC=CC(=O)O:

ion formed	atom	deprotonation enthalpy (kJ/mol)
CS(=O)(=O)CC=CC(=O)[O-]	O	1376
CS(=O)(=O)[CH-]C=CC(=O)O	C	1400
[CH2-]S(=O)(=O)CC=CC(=O)O	C	1468

N#CCc1[nH]nc(C(F)(F)F)c1Cl:

ion formed	atom	deprotonation enthalpy (kJ/mol)
N#CCc1[n-]nc(C(F)(F)F)c1Cl	N	1355
N#C[CH-]c1[nH]nc(C(F)(F)F)c1Cl	C	1393

O=Cc1ccc(O)nc1:

ion formed	atom	deprotonation enthalpy (kJ/mol)
O=Cc1ccc([O-])nc1	O	1389

OCCc1ncnc2c1CCC2:

ion formed	atom	deprotonation enthalpy (kJ/mol)
[O-]CCc1ncnc2c1CCC2	O	1534